**Calculated torsional profiles (gas phase, the rest relaxed at each angle, atoms numbered as in the SMILES, hydrogens last, ±0.1 kcal/mol)**

C[S@@](=O)[C@@H]1N[C@@H]1[S@@](C)=O

C1-S2-C4-N5 angle (degrees)	torsional energy (kcal/mol)
0	9.0
30	10.9
60	10.2
90	9.1
120	5.8
150	1.3
180	1.8
210	3.0
240	1.0
270	0.0
300	3.8
330	8.1

C=C(C)COC

C2-C4-O5-C6 angle (degrees)	torsional energy (kcal/mol)
0	6.6
30	3.4
60	0.0
90	0.8
120	2.4
150	1.3
180	0.3
210	1.3
240	2.4
270	0.8
300	0.0
330	3.4

C[SiH2]Oc1ccccc1

Si2-O3-C4-C5 angle (degrees)	torsional energy (kcal/mol)
0	0.1
30	0.0
60	0.2
90	0.2
120	0.2
150	0.0
180	0.1
210	0.0
240	0.2
270	0.2
300	0.2
330	0.0

C/C(O)=C/P(C)C

C2-C4-P5-C6 angle (degrees)	torsional energy (kcal/mol)
0	6.5
30	6.0
60	4.7
90	1.8
120	0.1
150	0.5
180	2.8
210	0.5
240	0.1
270	1.8
300	4.7
330	6.0

C=C(C)CC

C1-C2-C4-C5 angle (degrees)	torsional energy (kcal/mol)
0	0.0
30	1.1
60	2.1
90	0.9
120	0.3
150	1.6
180	3.5
210	1.6
240	0.3
270	0.9
300	2.1
330	1.1